Conformers, calculated (gas phase, atoms numbered as in the SMILES, hydrogens last, from a machine-learned potential, ±0.1 kcal/mol):

N[C@H]1COCCc2ccc(/C=N/[C@H]3CCC[C@@H]4OC[C@H]34)cc21:

conformer: shape | energy above the lowest (kcal/mol)
1: H23-N1-C2-C3 63°; C9-C10-C11-N12 -176°; C11-N12-C13-C14 122° | 0.00
2: H23-N1-C2-C3 -58°; C9-C10-C11-N12 178°; C11-N12-C13-C14 119° | 0.50
3: H23-N1-C2-C3 178°; C9-C10-C11-N12 1°; C11-N12-C13-C14 121° | 1.05
4: H23-N1-C2-C3 177°; C9-C10-C11-N12 1°; C11-N12-C13-C14 120° | 1.17

N[C@H]1CS[C@H](C#CNc2ccnnn2)[C@@H]1C(/C=N\O)=N\O:

1: H22-N1-C2-C3 69°; C7-N8-C9-C10 2°; C5-C15-C16-C17 -100°; C15-C16-C17-N18 -106°; C17-N18-O19-H33 -178°; hydrogen bond N1-H···O19 2.22 Å | 0.00
2: H22-N1-C2-C3 -63°; C7-N8-C9-C10 1°; C5-C15-C16-C17 -94°; C15-C16-C17-N18 -107°; C17-N18-O19-H33 -178°; hydrogen bond N1-H···O19 2.29 Å | 0.10
3: H22-N1-C2-C3 -63°; C7-N8-C9-C10 0°; C5-C15-C16-C17 -93°; C15-C16-C17-N18 -107°; C17-N18-O19-H33 -178°; hydrogen bond N1-H···O19 2.27 Å | 0.14

N[C@H]1CS[C@H](F)SC[C@H]1S(=O)(=O)c1ncnn1C(F)(F)F:

1: H22-N1-C2-C3 -178°; C8-C9-S10-O11 83°; C9-S10-C13-N14 18°; N16-N17-C18-F19 -92°; hydrogen bond N1-H···O11 2.22 Å | 0.00
2: H22-N1-C2-C3 -43°; C8-C9-S10-O11 -50°; C9-S10-C13-N14 -68°; N16-N17-C18-F19 0° | 0.36
3: H22-N1-C2-C3 -57°; C8-C9-S10-O11 46°; C9-S10-C13-N14 -16°; N16-N17-C18-F19 -152° | 0.43
4: H22-N1-C2-C3 -55°; C8-C9-S10-O11 50°; C9-S10-C13-N14 94°; N16-N17-C18-F19 -137° | 0.83

N[C@H]1CS[C@H](F)SC[C@@H]1S(=O)(=O)c1ncnn1C(F)(F)F:

1: H22-N1-C2-C3 -63°; C8-C9-S10-O11 -177°; C9-S10-C13-N14 16°; N16-N17-C18-F19 155°; hydrogen bond N1-H···O11 2.13 Å | 0.00
2: H22-N1-C2-C3 60°; C8-C9-S10-O11 -83°; C9-S10-C13-N14 -31°; N16-N17-C18-F19 -140° | 0.10
3: H22-N1-C2-C3 177°; C8-C9-S10-O11 -172°; C9-S10-C13-N14 -18°; N16-N17-C18-F19 -31°; hydrogen bond N1-H···O11 2.08 Å | 0.12
4: H22-N1-C2-C3 -63°; C8-C9-S10-O11 -173°; C9-S10-C13-N14 -16°; N16-N17-C18-F19 -33°; hydrogen bond N1-H···O11 2.13 Å | 0.58
5: H22-N1-C2-C3 -48°; C8-C9-S10-O11 -93°; C9-S10-C13-N14 -41°; N16-N17-C18-F19 -134° | 0.63

N[C@H]1CS[C@@H](F)SC[C@H]1S(=O)(=O)c1ncnn1C(F)(F)F:

1: H22-N1-C2-C3 -43°; C8-C9-S10-O11 -48°; C9-S10-C13-N14 -68°; N16-N17-C18-F19 0° | 0.00
2: H22-N1-C2-C3 58°; C8-C9-S10-O11 -178°; C9-S10-C13-N14 89°; N16-N17-C18-F19 -13° | 1.52
3: H22-N1-C2-C3 169°; C8-C9-S10-O11 -50°; C9-S10-C13-N14 40°; N16-N17-C18-F19 134° | 2.74
4: H22-N1-C2-C3 70°; C8-C9-S10-O11 -44°; C9-S10-C13-N14 -70°; N16-N17-C18-F19 121° | 3.56
5: H22-N1-C2-C3 177°; C8-C9-S10-O11 86°; C9-S10-C13-N14 17°; N16-N17-C18-F19 148°; hydrogen bond N1-H···O11 2.25 Å | 3.95

N[C@H]1CS[C@@H](F)SC[C@@H]1S(=O)(=O)c1ncnn1C(F)(F)F:

1: H22-N1-C2-C3 -54°; C8-C9-S10-O11 -90°; C9-S10-C13-N14 -44°; N16-N17-C18-F19 107° | 0.00
2: H22-N1-C2-C3 -63°; C8-C9-S10-O11 38°; C9-S10-C13-N14 -11°; N16-N17-C18-F19 -153° | 0.32
3: H22-N1-C2-C3 -179°; C8-C9-S10-O11 53°; C9-S10-C13-N14 -9°; N16-N17-C18-F19 -39°; hydrogen bond N1-H···O12 2.17 Å | 1.53
4: H22-N1-C2-C3 173°; C8-C9-S10-O11 -38°; C9-S10-C13-N14 -6°; N16-N17-C18-F19 -160°; hydrogen bond N1-H···O12 2.11 Å | 3.36
5: H22-N1-C2-C3 58°; C8-C9-S10-O11 179°; C9-S10-C13-N14 18°; N16-N17-C18-F19 149° | 4.89